# Enthalpies of isomers of C14H19NO (computed, isolated molecules, 298.15 K, machine-learned potential, ±1.1 kJ/mol)

isomer                             relative enthalpy (kJ/mol)
CN(C)[C@@H]1C=CCC[C@@H]1Oc1ccccc1  7
CN(C)[C@@H]1C=CCC[C@H]1Oc1ccccc1   0